Computed bonds broken and formed (gas phase, 298.15 K, bond dissociation enthalpies in kcal/mol, from a machine-learned potential, ±0.5 kcal/mol)

CSC1CCCC(F)N1 + C -> CC1CCCC(F)N1 + CS: ΔH 0.4 kcal/mol
  broken: C-S in CSC1CCCC(F)N1 67.2, C-H in C 104.7
  formed: C-C in CC1CCCC(F)N1 85.4, S-H in CS 86.1

CSC1CCCC(NC(C)=O)N1 + O -> CO + CSC1CCCC(NC=O)N1: ΔH 22.2 kcal/mol
  broken: C-C in CSC1CCCC(NC(C)=O)N1 88.1, O-H in O 118.6
  formed: C-O in CO 91.8, C-H in CSC1CCCC(NC=O)N1 92.7

ClC1CCCCN1 + O -> OC1CCCC(Cl)N1 + [H][H]: ΔH 13.4 kcal/mol
  broken: C-H in ClC1CCCCN1 93.7, O-H in O 118.6
  formed: C-O in OC1CCCC(Cl)N1 94.8, H-H in [H][H] 104.1

FC(F)(F)C1CCCC(Br)N1 + F -> FC1CCCC(C(F)(F)F)N1 + Br: ΔH 4.1 kcal/mol
  broken: C-Br in FC(F)(F)C1CCCC(Br)N1 69.8, F-H in F 136.3
  formed: C-F in FC1CCCC(C(F)(F)F)N1 114.8, Br-H in Br 87.2